Computed tautomeric equilibria (isolated molecules, 298.15 K, from a machine-learned potential, ±0.6 kcal/mol)

tautomer A                 tautomer B                 ΔH (A to B) (kcal/mol)  ΔG (A to B) (kcal/mol)  B at equilibrium (%)
CC(=O)Nc1ccccc1S(N)(=O)=O  C=C(O)Nc1ccccc1S(N)(=O)=O  23.8                    24.4                    <1
CC(=O)Nc1ccccc1S(N)(=O)=O  CC(O)=Nc1ccccc1S(N)(=O)=O  9.4                     9.9                     <1
CSc1cccc(C(=O)CN(C)C)c1    CSc1cccc(C(O)=CN(C)C)c1    5.5                     5.3                     <1
Cc1ccnc(O)c1               Cc1cc[nH]c(=O)c1           0.3                     0.6                     28
Oc1ccc(C(F)(F)F)s1         O=C1CC=C(C(F)(F)F)S1       -3.5                    -3.7                    >99